**Reaction thermochemistry (calculated, gas phase, 298.15 K, from a machine-learned potential, ±0.6 kcal/mol)**

| reaction | type | ΔH (kcal/mol) |
| --- | --- | --- |
| CCCC(F)C(=O)O + C -> CC(=O)O + CCCCF | exchange of groups with methane | 1.0 |
| CCCC(F)C(=O)O + CN -> CCCC(F)C(=O)NC + O | condensation of the acid with methylamine | -11.2 |
| CCCC(F)C(C)(C)C + C -> CC(C)(C)CF + CCCC | exchange of groups with methane | 5.8 |
| CCCC(F)C(C)(C)C + ClCl -> CC(Cl)CC(F)C(C)(C)C + Cl | chlorination of a saturated carbon | -32.3 |
| CCCC(F)C1CO1 + ClCl -> CCCC(F)C1OC1Cl + Cl | chlorination of a saturated carbon | -30.2 |
| CCCC(F)C1CO1 + C -> CC(F)C1CO1 + CCC | exchange of groups with methane | 2.6 |